**Calculated isomers (gas phase, 298.15 K)**

C16H20O (±1.1 kJ/mol):

| isomer | ΔH relative to the lowest isomer listed (kJ/mol) |
| --- | --- |
| C=CC[C@H](C=C)C[C@@H](C=C)Oc1ccccc1 | 5 |
| C=CC[C@H](C=C)C[C@H](C=C)Oc1ccccc1 | 0 |

C6H11ClO3 (±1.9 kJ/mol):

| isomer | ΔH relative to the lowest isomer listed (kJ/mol) |
| --- | --- |
| COCCOC(=O)CCCl | 75 |
| O=C(CCCO)[C@H](O)CCl | 67 |
| COC[C@H](Cl)COC(C)=O | 63 |
| O=C(CCCl)[C@H](O)CCO | 61 |
| COC[C@H](CCl)OC(C)=O | 60 |
| O=C(CCCl)C[C@H](O)CO | 54 |
| O=C(CCCO)C[C@H](O)Cl | 47 |
| COCCC[C@H](Cl)C(=O)O | 44 |
| CC(=O)C[C@H](O)[C@H](O)CCl | 33 |
| C[C@H](CCO)OC(=O)CCl | 32 |
| CC(=O)OC[C@H](CO)CCl | 20 |
| CC(=O)CC(O)(O)CCCl | 0 |

C9H8N2O (±0.9 kJ/mol):

| isomer | ΔH relative to the lowest isomer listed (kJ/mol) |
| --- | --- |
| C/C(=N/O)c1ccc(C#N)cc1 | 11 |
| C/C(=N\O)c1ccc(C#N)cc1 | 0 |

C13H21F3O2 (±1.2 kJ/mol):

| isomer | ΔH relative to the lowest isomer listed (kJ/mol) |
| --- | --- |
| CC[C@]1(CC(C)C)O[C@@H]2OCC[C@H]2[C@H]1C(F)(F)F | 86 |
| CC[C@]1(CC(C)C)O[C@@H]2OCC[C@H]2[C@@H]1C(F)(F)F | 81 |
| CC[C@]1(CC(C)C)O[C@H]2OCC[C@H]2[C@H]1C(F)(F)F | 16 |
| CC[C@]1(CC(C)C)O[C@H]2OCC[C@H]2[C@@H]1C(F)(F)F | 0 |

C8H10BrNO (±2 kJ/mol):

| isomer | ΔH relative to the lowest isomer listed (kJ/mol) |
| --- | --- |
| CC(=O)N/C=C/C=C/C=C\Br | 93 |
| COCNc1cccc(Br)c1 | 70 |
| COc1cccc(NCBr)c1 | 53 |
| CO[C@H](N)c1cccc(Br)c1 | 52 |
| CC(=O)N[C@@H]1C=C[C@H](Br)C=C1 | 43 |
| N[C@H](CBr)Oc1ccccc1 | 30 |
| CC(=O)[C@]1(Br)CC[C@H](C#N)C1 | 22 |
| Nc1ccc([C@H](Br)CO)cc1 | 0 |

C12H13Cl (±2 kJ/mol):

| isomer | ΔH relative to the lowest isomer listed (kJ/mol) |
| --- | --- |
| CC(C)[C@H]1C=C1c1ccc(Cl)cc1 | 185 |
| ClC1=CCC[C@H]1Cc1ccccc1 | 9 |
| Clc1ccc([C@H]2C=CCCC2)cc1 | 4 |
| Clc1ccc([C@H]2CC=CCC2)cc1 | 4 |
| C[C@H]1CCC=C1c1ccc(Cl)cc1 | 0 |

C7H6N2O (±0.8 kJ/mol):

| isomer | ΔH relative to the lowest isomer listed (kJ/mol) |
| --- | --- |
| C#CCC(=O)/N=C\CC#N | 0 |
| C#CCC(=O)/N=C/CC#N | 0 |

C12H15O2P (±1 kJ/mol):

| isomer | ΔH relative to the lowest isomer listed (kJ/mol) |
| --- | --- |
| COC(=O)/C=C\c1cccc(P(C)C)c1 | 18 |
| COC(=O)/C=C/c1cccc(P(C)C)c1 | 0 |